Calculated conformers of CC#CC/C=N/C (gas phase, atoms numbered as in the SMILES, hydrogens last, machine-learned potential, ±0.4 kJ/mol):

| conformer | shape | ΔE (kJ/mol) |
| --- | --- | --- |
| 1 | C3-C4-C5-N6 -129° | 0.00 |
| 2 | C3-C4-C5-N6 -129° | 0.00 |
| 3 | C3-C4-C5-N6 0° | 15.23 |